Calculated enthalpies of isomers (isolated molecules, 298.15 K):

C13H14O3 (±1.1 kJ/mol):

isomer                         relative enthalpy (kJ/mol)
C=C(CO/C=C\c1ccc(C)cc1)C(=O)O  0
C=C(CO/C=C/c1ccc(C)cc1)C(=O)O  3

C4H4BrNS (±1.4 kJ/mol):

isomer        relative enthalpy (kJ/mol)
Nc1cscc1Br    0
N#CCC(=S)CBr  64

C6H12N2O3S (±0.9 kJ/mol):

isomer                                  relative enthalpy (kJ/mol)
N[C@@]1(S(N)(=O)=O)OC[C@H]2CC[C@H]21    0
N[C@@]1(S(N)(=O)=O)OC[C@@H]2CC[C@@H]21  9
N[C@@]1(S(N)(=O)=O)OC[C@@H]2CC[C@H]21   94
N[C@@]1(S(N)(=O)=O)OC[C@H]2CC[C@@H]21   100

C12H15NO3 (±1.1 kJ/mol):

isomer                    relative enthalpy (kJ/mol)
COC/C=N\OC(=O)CCc1ccccc1  0
COC/C=N/OC(=O)CCc1ccccc1  4

C5H9N2O2PS2 (±2 kJ/mol):

isomer                    relative enthalpy (kJ/mol)
CP(C)c1nnc(S(C)(=O)=O)s1  0
CP(C)c1snnc1S(C)(=O)=O    5

C12H13NO2 (±1 kJ/mol):

isomer                        relative enthalpy (kJ/mol)
CC(=O)CC(=O)/C=C/c1ccc(N)cc1  0
CC(=O)CC(=O)/C=C\c1ccc(N)cc1  23